# Proton affinities (calculated, gas phase, 298.15 K, ±2 kJ/mol)

## C=CC(N=C=O)C(=O)O

ion formed: atom, proton affinity (kJ/mol)
C=CC(N=C=O)C(O)=[OH+]: O, 796.7
C=CC(N=C=[OH+])C(=O)O: O, 718.6
C=CC(N=C=O)C(=O)[OH2+]: O, 709.1

## C=CC(N=C=O)C(N)=O

C=CC(N=C=O)C(N)=[OH+]: O, 867.4

## C=CC(N=C=O)NC(C)=O

C=CC(N=C=O)NC(C)=[OH+]: O, 869.9

## C=CC(N=C=O)OC(F)(F)F

C=CC([NH+]=C=O)OC(F)(F)F: N, 764.2
C=CC(N=C=[OH+])OC(F)(F)F: O, 693.9